**Conformers (computed, gas phase, atoms numbered as in the SMILES, hydrogens last, machine-learned potential, ±0.4 kJ/mol)**

**COC(=O)/C=C/C=C\[SiH3]**

conformer	shape	relative energy (kJ/mol)
1	C1-O2-C3-O4 0°; O2-C3-C5-C6 180°; C5-C6-C7-C8 -180°	0.00
2	C1-O2-C3-O4 0°; O2-C3-C5-C6 0°; C5-C6-C7-C8 -179°	1.13
3	C1-O2-C3-O4 0°; O2-C3-C5-C6 0°; C5-C6-C7-C8 178°	2.04
4	C1-O2-C3-O4 0°; O2-C3-C5-C6 -179°; C5-C6-C7-C8 39°	10.86
5	C1-O2-C3-O4 0°; O2-C3-C5-C6 2°; C5-C6-C7-C8 39°	13.92

**COC(=O)/C=C\C=C/[SiH3]**

conformer	shape	relative energy (kJ/mol)
1	C1-O2-C3-O4 0°; O2-C3-C5-C6 -180°; C5-C6-C7-C8 178°	0.00
2	C1-O2-C3-O4 0°; O2-C3-C5-C6 2°; C5-C6-C7-C8 178°	6.66
3	C1-O2-C3-O4 1°; O2-C3-C5-C6 3°; C5-C6-C7-C8 177°	6.92
4	C1-O2-C3-O4 0°; O2-C3-C5-C6 -163°; C5-C6-C7-C8 -53°	16.65

**COC(=O)/C=C/C=C/c1ccncc1**

conformer	shape	relative energy (kJ/mol)
1	C1-O2-C3-O4 0°; O2-C3-C5-C6 180°; C5-C6-C7-C8 180°; C7-C8-C9-C10 -6°	0.00
2	C1-O2-C3-O4 0°; O2-C3-C5-C6 -2°; C5-C6-C7-C8 178°; C7-C8-C9-C10 169°	2.98
3	C1-O2-C3-O4 0°; O2-C3-C5-C6 180°; C5-C6-C7-C8 28°; C7-C8-C9-C10 11°	13.74
4	C1-O2-C3-O4 0°; O2-C3-C5-C6 -1°; C5-C6-C7-C8 27°; C7-C8-C9-C10 -173°	16.46

**COC(=O)/C=C/C=C\c1ccncc1**

conformer	shape	relative energy (kJ/mol)
1	C1-O2-C3-O4 0°; O2-C3-C5-C6 -178°; C5-C6-C7-C8 176°; C7-C8-C9-C10 142°	0.00
2	C1-O2-C3-O4 0°; O2-C3-C5-C6 1°; C5-C6-C7-C8 174°; C7-C8-C9-C10 142°	2.13
3	C1-O2-C3-O4 0°; O2-C3-C5-C6 -179°; C5-C6-C7-C8 40°; C7-C8-C9-C10 46°	16.23
4	C1-O2-C3-O4 0°; O2-C3-C5-C6 -2°; C5-C6-C7-C8 -41°; C7-C8-C9-C10 140°	20.06